**Electron affinities of radicals (computed, isolated molecules, 298.15 K, ±0.5 kcal/mol)**

radical: anion | electron affinity (kcal/mol)
N#C[C]1CCC1: N#C[C-]1CCC1 | 28.8
N#C[C]1CCC1c1ccccc1: N#C[C-]1CCC1c1ccccc1 | 36.3